**Conformers of COC(=O)c1cccc([Si](C)(C)C)c1, computed (isolated molecules, atoms numbered as in the SMILES, hydrogens last, machine-learned potential, ±0.4 kJ/mol)**

conformer	shape	relative energy (kJ/mol)
1	C1-O2-C3-O4 0°; O2-C3-C5-C6 0°; C8-C9-Si10-C11 0°	0.0
2	C1-O2-C3-O4 0°; O2-C3-C5-C6 0°; C8-C9-Si10-C11 180°	0.2
3	C1-O2-C3-O4 0°; O2-C3-C5-C6 -180°; C8-C9-Si10-C11 1°	0.2
4	C1-O2-C3-O4 0°; O2-C3-C5-C6 180°; C8-C9-Si10-C11 57°	0.2